Calculated reaction enthalpies from bond strengths (gas phase, 298.15 K, bond dissociation enthalpies in kJ/mol, ±2 kJ/mol)

O=Cc1cc(-c2ccccc2)n[nH]1 + Cl → O=Cc1cc(-c2ccccc2Cl)n[nH]1 + [H][H]; broken C-H in O=Cc1cc(-c2ccccc2)n[nH]1 469.8, Cl-H in Cl 431.1; formed C-Cl in O=Cc1cc(-c2ccccc2Cl)n[nH]1 396.4, H-H in [H][H] 435.4; ΔH 900.9 - 831.8 = 69.1 kJ/mol